Conformers (calculated, isolated molecules, atoms numbered as in the SMILES, hydrogens last, ±0.1 kcal/mol)

FC(F)(F)[C@H]1CC[C@H]([SiH3])CC1:

conformer  shape                                                        ΔE (kcal/mol)
1          F1-C2-C5-C6 177°; C2 on C5 equatorial; Si9 on C8 equatorial  0.00
2          F1-C2-C5-C6 -178°                                            5.87
3          F1-C2-C5-C6 -179°                                            6.98

FC(F)(F)[C@H]1CC[C@@H](c2ccncc2)CC1:

conformer  shape                                                                   ΔE (kcal/mol)
1          F1-C2-C5-C6 57°; C7-C8-C9-C10 62°; C2 on C5 axial; C9 on C8 equatorial  0.00
2          F1-C2-C5-C6 54°; C7-C8-C9-C10 -128°                                     4.05
3          F1-C2-C5-C6 54°; C7-C8-C9-C10 60°                                       4.44

FC(F)(F)[C@H]1CC[C@H](c2ccncc2)CC1:

conformer  shape                                                                         ΔE (kcal/mol)
1          F1-C2-C5-C6 59°; C7-C8-C9-C10 118°; C2 on C5 equatorial; C9 on C8 equatorial  0.00
2          F1-C2-C5-C6 -178°; C7-C8-C9-C10 125°                                          6.55
3          F1-C2-C5-C6 -59°; C7-C8-C9-C10 124°                                           7.29

trifluoromethylcyclohexane (FC(F)(F)C1CCCCC1):

conformer  shape                                  ΔE (kcal/mol)
1          F1-C2-C5-C6 178°; C2 on C5 equatorial  0.00
2          F1-C2-C5-C6 63°; C2 on C5 axial        2.28
3          F1-C2-C5-C6 60°                        5.87
4          F1-C2-C5-C6 66°                        7.43